**Effects of one substituent, calculated (isolated molecules, 298.15 K, from a machine-learned potential, ±0.5 kcal/mol)**

Bond dissociation enthalpy:

| substituent | molecule | product | bond dissociation enthalpy (kcal/mol) |
| --- | --- | --- | --- |
| chloro | ClPCc1cccs1 | ClP[CH]c1cccs1 + [H] | 84.4 |
| nitro | O=[N+]([O-])PCc1cccs1 | O=[N+]([O-])P[CH]c1cccs1 + [H] | 84.1 |
| H | PCc1cccs1 | P[CH]c1cccs1 + [H] | 83.6 |
| carbamoyl | NC(=O)PCc1cccs1 | NC(=O)P[CH]c1cccs1 + [H] | 85.5 |
| ethyl | CCPCc1cccs1 | CCP[CH]c1cccs1 + [H] | 83.7 |
| amino | NPCc1cccs1 | NP[CH]c1cccs1 + [H] | 85.8 |

Deprotonation enthalpy:

| substituent | molecule | product | deprotonation enthalpy (kcal/mol) |
| --- | --- | --- | --- |
| amino | CS(=O)(=O)CC#CCN | CS(=O)(=O)[CH-]C#CCN | 349.1 |
| isopropyl | CC(C)CC#CCS(C)(=O)=O | CC(C)CC#C[CH-]S(C)(=O)=O | 351.9 |
| cyclopropyl | CS(=O)(=O)CC#CCC1CC1 | CS(=O)(=O)[CH-]C#CCC1CC1 | 351.3 |
| formyl | CS(=O)(=O)CC#CCC=O | CS(=O)(=O)[CH-]C#CCC=O | 346.0 |
| methoxy | COCC#CCS(C)(=O)=O | COCC#C[CH-]S(C)(=O)=O | 347.3 |
| mercapto | CS(=O)(=O)CC#CCS | CS(=O)(=O)[CH-]C#CCS | 348.6 |
| aminomethyl | CS(=O)(=O)CC#CCCN | CS(=O)(=O)[CH-]C#CCCN | 351.1 |
| hydroxy | CS(=O)(=O)CC#CCO | CS(=O)(=O)[CH-]C#CCO | 345.1 |
| trifluoromethyl | CS(=O)(=O)CC#CCC(F)(F)F | CS(=O)(=O)[CH-]C#CCC(F)(F)F | 344.8 |
| H | CC#CCS(C)(=O)=O | CC#C[CH-]S(C)(=O)=O | 354.2 |
| fluoro | CS(=O)(=O)CC#CCF | CS(=O)(=O)[CH-]C#CCF | 342.9 |
| methylsulfonyl | CS(=O)(=O)CC#CCS(C)(=O)=O | CS(=O)(=O)[CH-]C#CCS(C)(=O)=O | 340.3 |
| methyl | CCC#CCS(C)(=O)=O | CCC#C[CH-]S(C)(=O)=O | 353.3 |
| methoxycarbonyl | COC(=O)CC#CCS(C)(=O)=O | COC(=O)CC#C[CH-]S(C)(=O)=O | 351.3 |
| acetyl | CC(=O)CC#CCS(C)(=O)=O | CC(=O)CC#C[CH-]S(C)(=O)=O | 345.3 |
| chloro | CS(=O)(=O)CC#CCCl | CS(=O)(=O)[CH-]C#CCCl | 341.9 |
| vinyl | C=CCC#CCS(C)(=O)=O | C=CCC#C[CH-]S(C)(=O)=O | 351.5 |
| dimethylamino | CN(C)CC#CCS(C)(=O)=O | CN(C)CC#C[CH-]S(C)(=O)=O | 348.9 |
| carboxy | CS(=O)(=O)CC#CCC(=O)O | CS(=O)(=O)[CH-]C#CCC(=O)O | 340.1 |
| phenyl | CS(=O)(=O)CC#CCc1ccccc1 | CS(=O)(=O)[CH-]C#CCc1ccccc1 | 349.7 |

Proton affinity:

| substituent | molecule | product | proton affinity (kcal/mol) |
| --- | --- | --- | --- |
| carboxymethyl | CC(CF)OC(=O)CCC(=O)O | CC(CF)OC(=[OH+])CCC(=O)O | 212.2 |
| 2-thienyl | CC(CF)OC(=O)Cc1cccs1 | CC(CF)OC(=[OH+])Cc1cccs1 | 206.6 |
| H | CC(=O)OC(C)CF | CC(=[OH+])OC(C)CF | 199.4 |
| carboxy | CC(CF)OC(=O)CC(=O)O | CC(CF)OC(=[OH+])CC(=O)O | 208.3 |
| acetyl | CC(=O)CC(=O)OC(C)CF | CC(=O)CC(=[OH+])OC(C)CF | 211.6 |
| 2-oxopropyl | CC(=O)CCC(=O)OC(C)CF | CC(=O)CCC(=[OH+])OC(C)CF | 216.2 |
| methoxy | COCC(=O)OC(C)CF | COCC(=[OH+])OC(C)CF | 206.9 |